Enthalpies of isomers (calculated, isolated molecules, 298.15 K):

C9H9N (±0.2 kcal/mol):

isomer	ΔH relative to the lowest isomer listed (kcal/mol)
CC#C/C=C\C=C/CC#N	2.2
CC#C/C=C/C=C\CC#N	2.4
CC#C/C=C/C=C/CC#N	0.4
CC#C/C=C\C=C\CC#N	0.0

C5H8O4S (±0.5 kcal/mol):

isomer	ΔH relative to the lowest isomer listed (kcal/mol)
CS(=O)(=O)C(=O)/C=C/CO	39.9
COC(=O)CC(=O)[C@H](O)S	9.3
CS(=O)(=O)C/C=C\C(=O)O	12.2
CS(=O)(=O)C/C(O)=C/C=O	21.8
COC(=O)[C@H](O)C(=O)CS	11.6
CSCC(=O)[C@H](O)C(=O)O	0.0
CS(=O)(=O)[C@H](O)/C=C/C=O	35.5
C=CC(=O)OCS(C)(=O)=O	27.6
C[S@](=O)COC(=O)/C=C\O	29.8
CS(=O)(=O)/C=C/C(=O)CO	36.9
C[S@](=O)CC(=O)[C@H](O)C=O	36.9
C[S@](=O)C(=O)CCC(=O)O	13.1

C14H15NO5S2 (±0.3 kcal/mol):

isomer	ΔH relative to the lowest isomer listed (kcal/mol)
C#C[C@H]1C[C@@H](C(=O)Oc2ccc(S(N)(=O)=O)cc2)C[C@H](O)S1	0.0
C#C[C@H]1C[C@H](C(=O)Oc2ccc(S(N)(=O)=O)cc2)C[C@H](O)S1	1.7
C#C[C@H]1C[C@H](C(=O)Oc2ccc(S(N)(=O)=O)cc2)C[C@@H](O)S1	0.2
C#C[C@H]1C[C@@H](C(=O)Oc2ccc(S(N)(=O)=O)cc2)C[C@@H](O)S1	1.3